**Calculated geometry (gas phase, Å, at the energy minimum)**

COC(=O)/C=C/C=C\c1ccc(Cl)cc1, C12H11ClO2

26
COC(=O)/C=C/C=C\c1ccc(Cl)cc1 C12H11ClO2
C 2.555 2.640 -3.913
C -2.374 -2.956 2.016
Cl -4.676 -3.176 0.625
H -3.642 -0.638 -0.110
O 0.878 1.052 -2.686
H 1.602 3.097 -4.164
C -1.791 -0.444 0.969
C -3.231 -2.355 1.103
H 2.044 0.802 2.041
H 0.322 0.055 -0.439
H 0.613 -0.536 3.339
C 1.720 1.587 -2.007
C -2.953 -1.099 0.582
C 1.183 0.364 1.550
H -2.612 -3.929 2.418
H 2.661 1.994 -0.065
C 1.071 0.594 0.126
H 2.645 1.695 -4.443
H -1.594 0.547 0.587
H -0.552 -2.750 3.113
C -1.221 -2.287 2.400
C 0.344 -0.378 2.301
O 2.646 2.428 -2.501
C 1.881 1.424 -0.550
C -0.896 -1.034 1.868
H 3.376 3.302 -4.162

Rotational constants (GHz): 1.052, 0.189, 0.164

COC(=O)[C@@H]1CCC(=O)[C@@H](c2ccccc2)C1, C14H16O3

33
COC(=O)[C@@H]1CCC(=O)[C@@H](c2ccccc2)C1 C14H16O3
H 2.691 0.822 -1.347
H 1.482 -2.078 1.554
H -1.610 2.442 0.264
H -4.445 0.373 2.433
H -1.986 -0.915 -1.425
C 0.048 1.076 0.280
C -4.568 0.109 1.386
H 3.847 -2.502 2.120
H 0.244 1.131 1.349
C -1.414 1.401 -0.008
H -2.781 1.438 -1.689
C 0.083 -0.475 -1.684
C 2.939 0.104 -0.578
C 0.472 -0.322 -0.220
H -1.554 -0.312 -3.032
C -1.732 1.226 -1.496
C 3.598 -1.771 1.364
H 5.048 0.414 -0.776
C -1.376 -0.186 -1.967
C 4.270 -0.131 -0.260
H -5.548 0.403 1.028
H -4.421 -0.962 1.270
O -1.998 -0.204 1.713
H -0.137 -1.047 0.328
C 1.920 -0.595 0.073
C -2.342 0.576 0.860
C 4.604 -1.069 0.713
H 0.672 1.829 -0.207
O 0.859 -0.773 -2.563
O -3.630 0.830 0.579
C 2.265 -1.533 1.043
H -1.141 1.951 -2.060
H 5.641 -1.252 0.957

Rotational constants (GHz): 0.991, 0.268, 0.234

COC(=O)[C@@H]1CCC(=O)[C@H](c2ccccc2)C1, C14H16O3

33
COC(=O)[C@@H]1CCC(=O)[C@H](c2ccccc2)C1 C14H16O3
O -3.737 -0.950 -0.166
H 2.691 2.713 -2.854
C -1.565 -0.703 0.863
C 3.082 0.074 -0.076
C -2.119 0.511 1.593
H -2.918 0.215 2.271
H -0.023 -1.177 -0.586
C 1.740 1.696 -1.227
H 4.835 1.504 -2.598
H -1.380 2.151 2.823
H 5.083 -0.186 -0.805
H 0.812 2.241 -1.338
C 0.715 0.402 0.685
O 0.531 2.725 1.313
H 3.196 -0.666 0.707
H -2.565 1.188 0.863
H -2.723 -4.257 -1.400
C 4.149 0.343 -0.929
H -4.101 -3.496 -0.555
C -0.424 -0.301 -0.077
H -0.811 0.374 -0.846
O -2.236 -2.608 -0.348
C 1.868 0.742 -0.216
H -1.170 -1.427 1.583
C 4.009 1.291 -1.934
C 0.135 1.590 1.447
C 2.802 1.967 -2.079
H 1.067 -0.301 1.450
C -1.013 1.236 2.364
C -2.648 -1.402 0.077
C -3.199 -3.320 -1.134
H -0.630 0.583 3.154
H -3.454 -2.751 -2.024

Rotational constants (GHz): 0.771, 0.267, 0.221